# Geometry (computed, gas phase, Å, at the energy minimum)

## N[C@@H](Cc1ccccc1)C(=O)OC[N+](=O)[O-], C10H12N2O4

Rotational constants (GHz): 0.780, 0.367, 0.287

28
N[C@@H](Cc1ccccc1)C(=O)OC[N+](=O)[O-] C10H12N2O4
C 1.4966 -0.2047 0.6321
O -1.3099 -0.1654 -0.8943
C 0.8342 -2.1728 2.5104
H 0.7703 -0.0929 -2.0685
H -2.5780 0.5364 0.5820
C 0.7474 0.8579 -1.5379
C -2.5581 -0.1001 -0.2964
N 1.0617 1.9288 -2.4645
H 0.9207 2.8208 -2.0048
C 1.7895 0.8384 -0.4106
C 1.8215 -1.5423 0.4052
C 0.5095 -0.8424 2.7489
C -0.6228 1.0130 -0.9081
O -3.2297 0.8388 -2.3471
H 0.5819 -2.9322 3.2367
H 2.3368 -1.8169 -0.5067
C 0.8392 0.1344 1.8141
O -4.7105 0.5487 -0.7818
H 1.8063 1.8299 0.0459
H 1.7556 -3.5523 1.1466
O -1.0622 2.0285 -0.4450
H 2.7599 0.6703 -0.8757
H -2.8926 -1.1081 -0.0857
H 0.0056 -0.5624 3.6634
C 1.4940 -2.5207 1.3356
H 0.5855 1.1701 2.0020
H 0.4307 1.9083 -3.2554
N -3.5832 0.4888 -1.2405

## CC[C@@]1(C(=O)O)SCN[C@@](F)(Cl)[C@H]1C, C8H13ClFNO2S

Rotational constants (GHz): 0.864, 0.452, 0.438

27
CC[C@@]1(C(=O)O)SCN[C@@](F)(Cl)[C@H]1C C8H13ClFNO2S
Cl 0.2742 -3.2072 1.7878
C -1.7641 -1.3894 -1.0725
C -1.0340 1.1328 0.7721
C 1.8616 -1.3125 -0.1333
N -0.9803 -2.3701 -0.3226
H -2.5730 -0.9546 -0.4851
H 1.6744 1.6718 0.4504
H -0.0930 3.3237 -0.1897
H 1.6106 -1.5572 -1.1623
C 0.0062 0.4538 -0.1211
H 1.7406 1.0884 -1.2077
C 0.5178 2.8360 -0.9485
H -0.0979 2.6990 -1.8360
O -0.4696 1.5308 1.9330
O -2.1823 1.3506 0.5040
S -0.7257 -0.0633 -1.6992
H 2.6678 -0.5834 -0.1283
H 0.9482 -0.4191 1.5968
H 1.3334 3.5108 -1.2016
H -1.1768 1.9379 2.4487
F -1.3729 -1.2971 1.6946
C 0.6473 -0.7639 0.6061
H -2.1762 -1.8835 -1.9488
C 1.0809 1.5106 -0.4511
H 2.2246 -2.2102 0.3588
H -1.5385 -3.1843 -0.0993
C -0.4032 -1.8503 0.8547

## FC(F)(F)C/C=C\c1ccncc1, C9H8F3N

Rotational constants (GHz): 1.843, 0.401, 0.357

21
FC(F)(F)C/C=C\c1ccncc1 C9H8F3N
N 0.8771 -0.8046 -3.2362
C 0.5676 -0.9404 1.0415
H 2.6665 -1.6327 -0.5077
H 0.1169 -0.1948 2.9276
C -0.2454 -0.4403 -2.6132
H -1.3610 -0.1820 -0.7994
C 0.6485 -0.8771 -0.4285
F -2.1170 1.3994 3.0713
H 2.7862 -1.5205 -2.9762
C 1.8163 -1.2818 -1.0765
C 1.8830 -1.2200 -2.4611
H 0.9726 -1.8399 1.4903
C -0.4111 -0.4588 -1.2330
C -1.8542 1.5646 1.7690
H 0.1420 2.1292 2.0203
H -1.0599 -0.1220 -3.2510
C -0.3931 1.3602 1.4621
F -2.2473 2.7992 1.4377
F -2.6362 0.7083 1.0983
H -0.2506 1.5497 0.4009
C 0.0990 0.0043 1.8639

## F[C@@H]1C[C@@H]2CC[C@H](N[C@@H](OC(F)(F)F)c3cccnn3)C[C@H]2N1, C14H18F4N4O

Rotational constants (GHz): 0.489, 0.159, 0.134

41
F[C@@H]1C[C@@H]2CC[C@H](N[C@@H](OC(F)(F)F)c3cccnn3)C[C@H]2N1 C14H18F4N4O
N -2.4946 -1.2538 -2.3003
C -1.2172 0.7061 -1.3430
H -0.1610 -3.2176 -2.7857
F -1.1627 -1.7778 1.4447
C 0.2103 1.0969 -0.9353
C -0.0296 1.1220 1.4859
C 0.5425 1.8908 3.8340
N 0.5587 0.5058 0.3628
C 1.1392 -0.7983 -2.4044
C 2.8404 2.1935 4.3026
C -1.2467 -0.7562 -1.7217
H -1.9066 0.9220 -0.5226
H 1.2740 2.5641 5.7404
H -0.5089 1.8866 4.0810
H 2.2471 0.8851 -1.5838
H -0.5241 -0.3354 -3.6623
C 1.2503 0.6680 -1.9745
H 0.2545 2.1924 -0.8605
C 0.9748 1.5015 2.5623
F 0.3842 -1.1670 2.8030
C -0.2845 -1.0432 -2.8610
F -1.6684 -1.2455 3.4566
N 2.2508 1.4764 2.2083
H -2.8977 -2.8345 -3.6111
C -2.1842 -2.5332 -2.8485
H 1.1158 1.3000 -2.8557
C -0.7207 -2.4400 -3.3053
H -0.6157 -2.6005 -4.3760
H -1.5269 1.3090 -2.2003
F -2.2752 -3.5431 -1.8614
H -0.5867 2.0199 1.2050
H 1.5631 0.4777 0.4936
H -0.9423 -1.3504 -0.8541
C 1.5134 2.2516 4.7349
H 1.3769 -1.4609 -1.5689
H -3.2747 -1.2989 -1.6590
O -1.1077 0.3484 2.1062
H 3.6586 2.4551 4.9585
H 1.8586 -1.0026 -3.1991
C -0.8776 -0.9339 2.4325
N 3.2004 1.8199 3.0821

## NC(=O)[C@@]1(C[C@@H](F)c2c[nH]cn2)C[C@H]2CCCC[C@H]2C[C@@H]1C=O, C17H24FN3O2

Rotational constants (GHz): 0.547, 0.168, 0.143

47
NC(=O)[C@@]1(C[C@@H](F)c2c[nH]cn2)C[C@H]2CCCC[C@H]2C[C@@H]1C=O C17H24FN3O2
H -1.7348 -2.4642 -1.1535
H 0.2817 -2.0436 1.0816
H -1.1654 -0.2706 1.8354
N -0.7174 4.8229 2.0398
H 2.0767 0.9762 2.0137
H -3.2204 0.4616 0.7669
O -3.4493 -1.4732 0.3213
H -2.4079 3.1747 0.9138
C -0.4956 0.4434 -0.1041
H 2.1487 5.5988 0.9342
C 0.3222 5.6154 2.0045
H 1.3773 3.4179 -0.1115
H -0.7778 -4.5747 -0.2174
C 1.6290 -1.7140 -1.3940
C 1.2833 -4.0923 -0.6816
H -0.6363 2.3793 -0.9988
O 1.7557 1.2282 -0.3788
C -0.2178 -3.9433 -0.9108
H -1.3521 -2.6665 1.2486
C -0.7211 -2.0053 0.6522
H 1.5315 -3.8590 0.3576
N 1.2113 0.5705 1.7014
C 0.8036 3.9954 0.5913
C -1.2534 -0.5790 0.7915
C -2.7548 -0.5218 0.5883
N 1.2712 5.1598 1.1429
C -0.7043 -2.4981 -0.7924
C 0.9233 0.7730 0.3899
H 1.5798 -5.1293 -0.8471
H -2.1789 1.6235 -0.7264
C 2.0630 -3.1609 -1.6032
H 1.8748 -1.4265 -0.3693
H -0.4494 -4.3011 -1.9187
C -0.4264 3.7980 1.1614
H 0.2164 0.5549 -2.1282
H 3.1352 -3.2613 -1.4278
C 0.1312 -1.5556 -1.6630
C -1.2115 1.8145 -0.2643
C -0.3959 -0.1252 -1.5362
F -1.4648 1.9252 2.1370
H 2.1900 -1.0370 -2.0400
H 1.8820 -3.4486 -2.6437
H 0.4638 0.5356 2.3700
H 0.4417 6.5245 2.5671
H -1.4078 -0.1053 -1.9546
C -1.4230 2.7111 0.9632
H -0.0271 -1.8480 -2.7081

## CC(=O)CCC#N, C5H7NO

Rotational constants (GHz): 8.241, 1.201, 1.069

14
CC(=O)CCC#N C5H7NO
H 0.4584 2.4497 -0.8783
H -0.9175 0.2840 0.9518
C 0.3966 -1.8615 2.0083
H 1.1819 -1.7739 0.0758
H 0.7989 0.5843 0.9052
N 0.4947 -2.1222 3.1303
C -0.1061 0.3938 -1.0164
H -0.4205 2.0168 -2.3652
C -0.3521 1.8516 -1.2950
C 0.0040 -0.0027 0.4409
O 0.0018 -0.4272 -1.8995
H -0.5370 -2.0727 0.1519
C 0.2694 -1.4948 0.5989
H -1.2727 2.1747 -0.8088